Computed reaction enthalpies from bond strengths (isolated molecules, 298.15 K, bond dissociation enthalpies in kJ/mol, ±1.9 kJ/mol):

CC(=O)OCC(F)(F)F + hydrogen ([H][H]) → fluoroform (FC(F)F) + methyl acetate (COC(C)=O)
Broken: C-C in CC(=O)OCC(F)(F)F 403.5, H-H in hydrogen ([H][H]) 435.4
Formed: C-H in fluoroform (FC(F)F) 446.1, C-H in methyl acetate (COC(C)=O) 415.7
ΔH = 838.9 - 861.8 = -22.9 kJ/mol

CC(=O)OCCN + hydrogen sulfide (S) → NCCOC(=O)CS + hydrogen ([H][H])
Broken: C-H in CC(=O)OCCN 412.3, S-H in hydrogen sulfide (S) 380.5
Formed: C-S in NCCOC(=O)CS 290.3, H-H in hydrogen ([H][H]) 435.4
ΔH = 792.8 - 725.7 = 67.1 kJ/mol

CC(=O)OCF + hydrogen peroxide (OO) → peracetic acid (CC(=O)OO) + OCF
Broken: O-C in CC(=O)OCF 391.6, O-O in hydrogen peroxide (OO) 209.5
Formed: O-O in peracetic acid (CC(=O)OO) 191.6, C-O in OCF 431.5
ΔH = 601.1 - 623.1 = -22.0 kJ/mol

CC(=O)OCN + bromine (BrBr) → hydrogen bromide (Br) + CC(=O)OC(N)Br
Broken: H-C in CC(=O)OCN 403.5, Br-Br in bromine (BrBr) 192.5
Formed: H-Br in hydrogen bromide (Br) 364.7, C-Br in CC(=O)OC(N)Br 282.0
ΔH = 596.0 - 646.7 = -50.7 kJ/mol

CC(=O)OCOC(F)(F)F + water (O) → CC(=O)OCOO + fluoroform (FC(F)F)
Broken: O-C in CC(=O)OCOC(F)(F)F 422.0, O-H in water (O) 496.4
Formed: O-O in CC(=O)OCOO 183.6, C-H in fluoroform (FC(F)F) 446.1
ΔH = 918.4 - 629.7 = 288.7 kJ/mol